**Conformers, calculated (gas phase, atoms numbered as in the SMILES, hydrogens last, ±0.4 kJ/mol)**

C[C@@H](/C=N/O)n1nnnc1Br

conformer	shape	ΔE (kJ/mol)
1	C1-C2-C3-N4 -119°; C3-N4-O5-H17 179°; C1-C2-N6-N7 -59°	0.00
2	C1-C2-C3-N4 -12°; C3-N4-O5-H17 -179°; C1-C2-N6-N7 -80°	3.06
3	C1-C2-C3-N4 126°; C3-N4-O5-H17 179°; C1-C2-N6-N7 -32°	3.15
4	C1-C2-C3-N4 -11°; C3-N4-O5-H17 -180°; C1-C2-N6-N7 108°	3.29

C[C@@H](/C=N\O)n1nnnc1Br

conformer	shape	ΔE (kJ/mol)
1	C1-C2-C3-N4 -82°; C3-N4-O5-H17 -177°; C1-C2-N6-N7 -60°	0.00
2	C1-C2-C3-N4 -77°; C3-N4-O5-H17 -177°; C1-C2-N6-N7 115°	6.32
3	C1-C2-C3-N4 -169°; C3-N4-O5-H17 180°; C1-C2-N6-N7 103°	7.50
4	C1-C2-C3-N4 76°; C3-N4-O5-H17 178°; C1-C2-N6-N7 -5°	13.21
5	C1-C2-C3-N4 1°; C3-N4-O5-H17 180°; C1-C2-N6-N7 108°	20.28

S/C=C(\c1ccncc1)C1CC1

conformer	shape	ΔE (kJ/mol)
1	H13-S1-C2-C3 5°; C2-C3-C4-C5 60°; C2-C3-C10-C11 -103°	0.00
2	H13-S1-C2-C3 0°; C2-C3-C4-C5 -91°; C2-C3-C10-C11 -36°	7.37

C#Cc1cnccc1C(=O)OC

conformer	shape	ΔE (kJ/mol)
1	C7-C8-C9-O10 15°; C8-C9-O11-C12 180°	0.00
2	C7-C8-C9-O10 165°; C8-C9-O11-C12 179°	0.65
3	C7-C8-C9-O10 71°; C8-C9-O11-C12 2°	30.29

C=C[C@@H](N/C=C/NC(C)=O)c1cccs1

conformer	shape	ΔE (kJ/mol)
1	C1-C2-C3-N4 118°; C2-C3-N4-C5 -172°; C3-N4-C5-C6 133°; C5-C6-N7-C8 177°; C6-N7-C8-C9 178°	0.00
2	C1-C2-C3-N4 10°; C2-C3-N4-C5 -172°; C3-N4-C5-C6 16°; C5-C6-N7-C8 176°; C6-N7-C8-C9 -179°	1.34
3	C1-C2-C3-N4 130°; C2-C3-N4-C5 -78°; C3-N4-C5-C6 12°; C5-C6-N7-C8 180°; C6-N7-C8-C9 -180°	3.23
4	C1-C2-C3-N4 123°; C2-C3-N4-C5 -66°; C3-N4-C5-C6 -134°; C5-C6-N7-C8 -178°; C6-N7-C8-C9 -180°	3.57
5	C1-C2-C3-N4 120°; C2-C3-N4-C5 59°; C3-N4-C5-C6 -134°; C5-C6-N7-C8 -179°; C6-N7-C8-C9 -178°	5.57

C=C[C@@H](N/C=C\NC(C)=O)c1cccs1

conformer	shape	ΔE (kJ/mol)
1	C1-C2-C3-N4 123°; C2-C3-N4-C5 -60°; C3-N4-C5-C6 -165°; C5-C6-N7-C8 41°; C6-N7-C8-C9 -179°; hydrogen bond N4-H···O10 1.88 Å	0.00
2	C1-C2-C3-N4 118°; C2-C3-N4-C5 -170°; C3-N4-C5-C6 -163°; C5-C6-N7-C8 -178°; C6-N7-C8-C9 -179°	6.99
3	C1-C2-C3-N4 -7°; C2-C3-N4-C5 -76°; C3-N4-C5-C6 167°; C5-C6-N7-C8 177°; C6-N7-C8-C9 175°	7.16
4	C1-C2-C3-N4 124°; C2-C3-N4-C5 -68°; C3-N4-C5-C6 -173°; C5-C6-N7-C8 171°; C6-N7-C8-C9 173°	8.44